Computed bonds broken and formed (gas phase, 298.15 K, bond dissociation enthalpies in kJ/mol, ±2 kJ/mol)

COC1CCCC(OC)O1 + O (water) -> CO (methanol) + COC1CCCC(O)O1: ΔH 21.1 kJ/mol
  broken: C-O in COC1CCCC(OC)O1 347.6, O-H in O (water) 496.4
  formed: C-O in CO (methanol) 384.1, O-H in COC1CCCC(O)O1 438.8

COC1CCCC([N+](=O)[O-])O1 + F (hydrogen fluoride) -> CF (fluoromethane) + O=[N+]([O-])C1CCCC(O)O1: ΔH 16.2 kJ/mol
  broken: C-O in COC1CCCC([N+](=O)[O-])O1 350.3, F-H in F (hydrogen fluoride) 570.3
  formed: C-F in CF (fluoromethane) 461.5, O-H in O=[N+]([O-])C1CCCC(O)O1 442.9